Geometry, computed (isolated molecules, Å, at the energy minimum):

30
C10H15N3OS
H 1.193 3.533 -1.021
H 1.768 1.384 1.075
H 1.519 -0.868 -1.423
H -1.763 2.360 -0.328
C 0.041 1.106 -0.193
C 1.436 1.673 0.078
H 2.169 1.293 -0.635
H -0.113 1.029 -1.271
C -0.706 0.179 1.898
H 2.201 -2.264 -0.609
N 0.928 -1.115 0.563
H 2.172 3.700 0.446
S -0.154 3.565 0.980
C 1.293 -1.671 -0.722
C 0.241 -2.547 -1.337
C 1.320 3.186 0.005
H -2.636 0.886 1.253
C -1.684 1.307 1.583
C -0.232 -0.237 0.512
C -1.270 -3.887 -1.791
O 0.096 -2.530 -2.664
H -1.884 1.954 2.435
H -2.052 -4.618 -1.683
N -0.571 -3.358 -0.734
C -1.026 2.066 0.416
H 0.143 0.553 2.473
H -1.081 -0.720 0.003
H 0.738 -1.873 1.207
H -1.160 -0.643 2.451
N -0.927 -3.443 -2.965

Structure: c1noc(CN[C@H]2CC[C@H]3SCC[C@H]32)n1

30
C10H15N3OS
H -1.489 -0.591 -2.063
C 1.754 1.811 -1.622
S -2.253 -1.978 2.435
H 0.335 0.802 -2.824
H 1.714 -0.666 -0.713
H 0.443 -0.293 2.447
N 0.889 -0.478 -1.272
C -2.613 -0.725 -0.182
H -1.856 0.978 -1.355
C -0.205 -0.102 -0.382
O 1.533 2.971 -2.242
C 2.669 3.280 -0.487
H -0.220 -3.262 2.637
N 2.446 1.925 -0.531
C -1.572 -0.048 -1.122
H -3.547 -0.170 -0.126
H -1.842 0.216 1.581
C -0.454 -1.141 0.695
H 1.967 0.169 -2.931
H -2.838 -1.736 -0.520
H 1.356 -1.668 1.815
C -1.859 -0.784 1.137
C 1.217 0.551 -2.236
H 3.222 3.768 0.297
H -0.321 -2.042 3.911
N 2.158 3.962 -1.468
C 0.353 -1.270 1.968
H -0.012 0.866 0.104
H -0.503 -2.119 0.202
C -0.471 -2.225 2.850

Structure: c1noc(CN[C@H]2CC[C@H]3SCC[C@@H]32)n1